Bond lengths and angles (calculated, isolated molecules, atoms numbered as in the SMILES, hydrogens last)

CC(C)CC(=N)OCc1ccc([N+](=O)[O-])cc1:

bond: length (Å)
C1-C2: 1.524
C2-C3: 1.524
C2-C4: 1.539
C4-C5: 1.502
C5=N6: 1.271
C5-O7: 1.352
O7-C8: 1.435
C8-C9: 1.504
C9:C10: 1.393
C10:C11: 1.389
C11:C12: 1.385
C12-N13: 1.469
N13=O14: 1.222
N13-O15: 1.222
C12:C16: 1.387
C16:C17: 1.387
C17:C9: 1.396
C1-H18: 1.090
C1-H19: 1.091
C1-H20: 1.090
C2-H21: 1.093
C3-H22: 1.090
C3-H23: 1.091
C3-H24: 1.091
C4-H25: 1.091
C4-H26: 1.090
N6-H27: 1.014
C8-H28: 1.087
C8-H29: 1.087
C10-H30: 1.080
C11-H31: 1.078
C16-H32: 1.078
C17-H33: 1.082

angle: value (degrees)
C1-C2-C3: 110.7
C1-C2-C4: 112.3
C3-C2-C4: 111.9
C2-C4-C5: 113.4
C4-C5-N6: 128.1
C4-C5-O7: 111.0
N6-C5-O7: 120.9
C5-O7-C8: 116.1
O7-C8-C9: 111.0
C8-C9-C10: 121.0
C8-C9-C17: 119.5
C10-C9-C17: 119.5
C9-C10-C11: 120.6
C10-C11-C12: 118.4

CC(C)COC(=N)CC(=O)O:

bond: length (Å)
C1-C2: 1.523
C2-C3: 1.523
C2-C4: 1.513
C4-O5: 1.433
O5-C6: 1.348
C6=N7: 1.263
C6-C8: 1.508
C8-C9: 1.502
C9=O10: 1.203
C9-O11: 1.346
C1-H12: 1.090
C1-H13: 1.088
C1-H14: 1.092
C2-H15: 1.093
C3-H16: 1.090
C3-H17: 1.089
C3-H18: 1.091
C4-H19: 1.090
C4-H20: 1.092
N7-H21: 1.015
C8-H22: 1.091
C8-H23: 1.091
O11-H24: 0.966

angle: value (degrees)
C1-C2-C3: 111.0
C1-C2-C4: 111.4
C3-C2-C4: 108.9
C2-C4-O5: 108.1
C4-O5-C6: 115.6
O5-C6-N7: 122.1
O5-C6-C8: 107.7
N7-C6-C8: 130.1
C6-C8-C9: 117.1
C8-C9-O10: 127.7
C8-C9-O11: 110.0
O10-C9-O11: 122.3

CC(C)COC(=N)CC(C)(C)C:

bond: length (Å)
C1-C2: 1.524
C2-C3: 1.523
C2-C4: 1.513
C4-O5: 1.431
O5-C6: 1.346
C6=N7: 1.272
C6-C8: 1.503
C8-C9: 1.543
C9-C10: 1.526
C9-C11: 1.527
C9-C12: 1.527
C1-H13: 1.090
C1-H14: 1.092
C1-H15: 1.089
C2-H16: 1.093
C3-H17: 1.092
C3-H18: 1.090
C3-H19: 1.088
C4-H20: 1.093
C4-H21: 1.091
N7-H22: 1.014
C8-H23: 1.091
C8-H24: 1.091
C10-H25: 1.092
C10-H26: 1.091
C10-H27: 1.090
C11-H28: 1.091
C11-H29: 1.090
C11-H30: 1.091
C12-H31: 1.091
C12-H32: 1.089
C12-H33: 1.091

angle: value (degrees)
C1-C2-C3: 111.0
C1-C2-C4: 108.7
C3-C2-C4: 111.4
C2-C4-O5: 108.3
C4-O5-C6: 115.9
O5-C6-N7: 120.8
O5-C6-C8: 111.2
N7-C6-C8: 127.9
C6-C8-C9: 114.4
C8-C9-C10: 110.5
C8-C9-C11: 107.3
C8-C9-C12: 110.9
C10-C9-C11: 109.3
C10-C9-C12: 109.6

CC(C)COC(=N)CCCl:

bond: length (Å)
C1-C2: 1.523
C2-C3: 1.523
C2-C4: 1.513
C4-O5: 1.434
O5-C6: 1.344
C6=N7: 1.268
C6-C8: 1.505
C8-C9: 1.516
C9-Cl10: 1.786
C1-H11: 1.090
C1-H12: 1.091
C1-H13: 1.089
C2-H14: 1.094
C3-H15: 1.090
C3-H16: 1.088
C3-H17: 1.092
C4-H18: 1.090
C4-H19: 1.092
N7-H20: 1.014
C8-H21: 1.093
C8-H22: 1.088
C9-H23: 1.085
C9-H24: 1.084

angle: value (degrees)
C1-C2-C3: 111.1
C1-C2-C4: 109.1
C3-C2-C4: 111.4
C2-C4-O5: 108.0
C4-O5-C6: 115.9
O5-C6-N7: 121.6
O5-C6-C8: 110.2
N7-C6-C8: 128.2
C6-C8-C9: 112.7
C8-C9-Cl10: 111.0

CC(C)COC(=N)CS:

bond: length (Å)
C1-C2: 1.522
C2-C3: 1.524
C2-C4: 1.513
C4-O5: 1.434
O5-C6: 1.345
C6=N7: 1.265
C6-C8: 1.512
C8-S9: 1.802
C1-H10: 1.092
C1-H11: 1.090
C1-H12: 1.088
C2-H13: 1.093
C3-H14: 1.089
C3-H15: 1.090
C3-H16: 1.092
C4-H17: 1.090
C4-H18: 1.092
N7-H19: 1.017
C8-H20: 1.087
C8-H21: 1.090
S9-H22: 1.337

angle: value (degrees)
C1-C2-C3: 111.1
C1-C2-C4: 111.5
C3-C2-C4: 108.8
C2-C4-O5: 108.3
C4-O5-C6: 115.5
O5-C6-N7: 122.3
O5-C6-C8: 108.8
N7-C6-C8: 129.0
C6-C8-S9: 115.2

CC(C)COC(=N)C[S@@](C)=O:

bond: length (Å)
C1-C2: 1.523
C2-C3: 1.524
C2-C4: 1.513
C4-O5: 1.434
O5-C6: 1.348
C6=N7: 1.266
C6-C8: 1.500
C8-S9: 1.821
S9-C10: 1.795
S9=O11: 1.482
C1-H12: 1.092
C1-H13: 1.090
C1-H14: 1.088
C2-H15: 1.093
C3-H16: 1.089
C3-H17: 1.091
C3-H18: 1.090
C4-H19: 1.092
C4-H20: 1.090
N7-H21: 1.016
C8-H22: 1.089
C8-H23: 1.089
C10-H24: 1.089
C10-H25: 1.089
C10-H26: 1.087

angle: value (degrees)
C1-C2-C3: 111.1
C1-C2-C4: 111.2
C3-C2-C4: 108.9
C2-C4-O5: 108.1
C4-O5-C6: 115.5
O5-C6-N7: 122.2
O5-C6-C8: 110.5
N7-C6-C8: 127.2
C6-C8-S9: 112.4
C8-S9-C10: 97.4
C8-S9-O11: 106.8
C10-S9-O11: 106.7